Computed conformers (gas phase, atoms numbered as in the SMILES, hydrogens last, ±0.1 kcal/mol):

**CC(C)[C@@H]1C[C@H](C(=O)O)[C@H](C(F)(F)F)[C@@H]([N+](=O)[O-])N1C(N)=O**

conformer: shape, relative energy (kcal/mol)
- 1: C1-C2-C4-C5 178°; C5-C6-C7-O8 -99°; C6-C7-O9-H34 -176°; C6-C10-C11-F12 65°; C10-C15-N16-O17 -155°; hydrogen bond N21-H···O17 2.27 Å, 0.00
- 2: C1-C2-C4-C5 -57°; C5-C6-C7-O8 -4°; C6-C7-O9-H34 -180°; C6-C10-C11-F12 -67°; C10-C15-N16-O17 0°, 2.97
- 3: C1-C2-C4-C5 70°; C5-C6-C7-O8 -178°; C6-C7-O9-H34 179°; C6-C10-C11-F12 48°; C10-C15-N16-O17 117°, 3.37
- 4: C1-C2-C4-C5 -54°; C5-C6-C7-O8 -178°; C6-C7-O9-H34 179°; C6-C10-C11-F12 -72°; C10-C15-N16-O17 114°, 3.91
- 5: C1-C2-C4-C5 22°; C5-C6-C7-O8 105°; C6-C7-O9-H34 177°; C6-C10-C11-F12 -179°; C10-C15-N16-O17 34°; hydrogen bond N21-H···O18 2.20 Å, 4.96

**CC(C)[C@@H]1C[C@@H](C(C)C)[C@]23CCC[C@H]2CO[C@H]13**

- 1: C1-C2-C4-C5 176°; C5-C6-C7-C8 -178°, 0.00
- 2: C1-C2-C4-C5 -78°; C5-C6-C7-C8 178°, 1.22
- 3: C1-C2-C4-C5 -56°; C5-C6-C7-C8 -153°, 2.08
- 4: C1-C2-C4-C5 174°; C5-C6-C7-C8 52°, 2.78